Tautomeric equilibria, calculated (isolated molecules, 298.15 K, ±0.5 kcal/mol)

tautomer A	tautomer B	ΔH (A to B) (kcal/mol)	ΔG (A to B) (kcal/mol)	B at equilibrium (%)
C=CC1CC(=O)N(C(N)=O)C1	C=CC1C=C(O)N(C(=N)O)C1	40.0	39.5	<1
C=CC1CC(=O)N(C(N)=O)C1	C=CC1C=C(O)N(C(N)=O)C1	23.5	23.1	<1
C=CC1CC(=O)N(C(N)=O)C1	C=CC1CC(=O)N(C(=N)O)C1	13.5	13.8	<1
C=CC1CC(=O)N(C)C1	C=CC1C=C(O)N(C)C1	27.9	28.3	<1
C=CC1CC(=O)N(C=O)C1	C=CC1C=C(O)N(C=O)C1	19.6	20.0	<1
C=CC1CC(=O)N(CC)C1	C=CC1C=C(O)N(CC)C1	27.9	28.3	<1
C=CC1CC(=O)N(CO)C1	C=CC1C=C(O)N(CO)C1	27.3	28.0	<1
C=CC1CC(=O)N(Cc2ccccc2)C1	C=CC1C=C(O)N(Cc2ccccc2)C1	28.5	28.4	<1
C=CC1CC(=O)N(N)C1	C=CC1C=C(O)N(N)C1	24.0	24.7	<1
C=CC1CC(=O)N(O)C1	C=CC1C=C(O)N(O)C1	22.2	22.3	<1